Conformers (computed, gas phase, atoms numbered as in the SMILES, hydrogens last, from a machine-learned potential, ±0.1 kcal/mol)

C[C@@H](Cc1ccncc1)N=O:

conformer	shape	ΔE (kcal/mol)
1	C1-C2-C3-C4 -66°; C2-C3-C4-C5 -75°; C1-C2-N10-O11 -120°	0.00
2	C1-C2-C3-C4 -66°; C2-C3-C4-C5 103°; C1-C2-N10-O11 123°	0.01
3	C1-C2-C3-C4 -177°; C2-C3-C4-C5 89°; C1-C2-N10-O11 112°	0.10
4	C1-C2-C3-C4 55°; C2-C3-C4-C5 80°; C1-C2-N10-O11 2°	0.20
5	C1-C2-C3-C4 47°; C2-C3-C4-C5 79°; C1-C2-N10-O11 100°	1.03

O=C[C@@H]1C=C(c2cccs2)C1:

conformer	shape	ΔE (kcal/mol)
1	O1-C2-C3-C4 -129°; C4-C5-C6-C7 180°	0.00
2	O1-C2-C3-C4 -127°; C4-C5-C6-C7 -3°	0.74

C=C/C=C(/C=O)CCO:

conformer	shape	ΔE (kcal/mol)
1	C1-C2-C3-C4 179°; C3-C4-C5-O6 -179°; C3-C4-C7-C8 93°; C4-C7-C8-O9 -65°; C7-C8-O9-H19 67°	0.00
2	C1-C2-C3-C4 179°; C3-C4-C5-O6 -175°; C3-C4-C7-C8 112°; C4-C7-C8-O9 88°; C7-C8-O9-H19 -44°; hydrogen bond O9-H···O6 1.90 Å	0.39
3	C1-C2-C3-C4 177°; C3-C4-C5-O6 -178°; C3-C4-C7-C8 94°; C4-C7-C8-O9 -67°; C7-C8-O9-H19 172°	0.48
4	C1-C2-C3-C4 180°; C3-C4-C5-O6 177°; C3-C4-C7-C8 -95°; C4-C7-C8-O9 180°; C7-C8-O9-H19 172°	1.35
5	C1-C2-C3-C4 -179°; C3-C4-C5-O6 -177°; C3-C4-C7-C8 93°; C4-C7-C8-O9 176°; C7-C8-O9-H19 64°	1.85

C=C/C=C(\C=O)CCO:

conformer	shape	ΔE (kcal/mol)
1	C1-C2-C3-C4 179°; C3-C4-C5-O6 175°; C3-C4-C7-C8 -114°; C4-C7-C8-O9 -90°; C7-C8-O9-H19 46°; hydrogen bond O9-H···O6 1.90 Å	0.00
2	C1-C2-C3-C4 -180°; C3-C4-C5-O6 -179°; C3-C4-C7-C8 98°; C4-C7-C8-O9 -64°; C7-C8-O9-H19 65°	0.12
3	C1-C2-C3-C4 180°; C3-C4-C5-O6 -179°; C3-C4-C7-C8 101°; C4-C7-C8-O9 -64°; C7-C8-O9-H19 -71°	1.23
4	C1-C2-C3-C4 180°; C3-C4-C5-O6 179°; C3-C4-C7-C8 -9°; C4-C7-C8-O9 69°; C7-C8-O9-H19 171°	1.78
5	C1-C2-C3-C4 180°; C3-C4-C5-O6 -179°; C3-C4-C7-C8 5°; C4-C7-C8-O9 -179°; C7-C8-O9-H19 -58°	2.44

C=CNN[C@@]1(OC(=O)O)C[C@@]1(C(=O)O)C(=O)Nc1nc(C#N)no1:

conformer	shape	ΔE (kcal/mol)
1	C1-C2-N3-N4 144°; C2-N3-N4-C5 -89°; N3-N4-C5-O6 -66°; N4-C5-O6-C7 -78°; C5-O6-C7-O8 -1°; hydrogen bond N17-H···O8 2.23 Å	0.00
2	C1-C2-N3-N4 -11°; C2-N3-N4-C5 169°; N3-N4-C5-O6 59°; N4-C5-O6-C7 79°; C5-O6-C7-O8 -5°; hydrogen bond O14-H···O16 1.69 Å	0.99
3	C1-C2-N3-N4 -141°; C2-N3-N4-C5 40°; N3-N4-C5-O6 -81°; N4-C5-O6-C7 -76°; C5-O6-C7-O8 -1°; hydrogen bond N17-H···O8 2.17 Å	3.00
4	C1-C2-N3-N4 12°; C2-N3-N4-C5 -149°; N3-N4-C5-O6 -69°; N4-C5-O6-C7 -68°; C5-O6-C7-O8 0°; hydrogen bond O14-H···O16 1.78 Å	3.14
5	C1-C2-N3-N4 -16°; C2-N3-N4-C5 166°; N3-N4-C5-O6 52°; N4-C5-O6-C7 80°; C5-O6-C7-O8 178°	4.59

C=CNN[C@@]1(OC(=O)O)C[C@]1(C(=O)O)C(=O)Nc1nc(C#N)no1:

conformer	shape	ΔE (kcal/mol)
1	C1-C2-N3-N4 -15°; C2-N3-N4-C5 139°; N3-N4-C5-O6 -133°; N4-C5-O6-C7 -60°; C5-O6-C7-O8 -9°; hydrogen bond N3-H···O13 2.22 Å; hydrogen bond N17-H···O8 2.12 Å	0.00
2	C1-C2-N3-N4 -138°; C2-N3-N4-C5 -127°; N3-N4-C5-O6 -122°; N4-C5-O6-C7 66°; C5-O6-C7-O8 5°	1.47
3	C1-C2-N3-N4 13°; C2-N3-N4-C5 -105°; N3-N4-C5-O6 -72°; N4-C5-O6-C7 -64°; C5-O6-C7-O8 -18°; hydrogen bond N4-H···O13 2.11 Å	2.25
4	C1-C2-N3-N4 -127°; C2-N3-N4-C5 -162°; N3-N4-C5-O6 -149°; N4-C5-O6-C7 74°; C5-O6-C7-O8 7°	5.47
5	C1-C2-N3-N4 -18°; C2-N3-N4-C5 113°; N3-N4-C5-O6 178°; N4-C5-O6-C7 85°; C5-O6-C7-O8 -2°; hydrogen bond N17-H···O13 2.01 Å	6.36